Calculated vibrations (isolated molecules, harmonic)

O=[N+]([O-])c1csnn1, C2HN3O2S

Frequencies (harmonic, cm-1): 56, 189, 226, 399, 504, 523, 558, 634, 759, 768, 835, 838, 903, 982, 1099, 1304, 1327, 1396, 1503, 1614, 3280
Zero-point energy: 118 kJ/mol
Entropy at 298.15 K (vibrations below 60 cm^-1 counted as 60): 342.4 J/(mol K)
Rotational constants (GHz): 4.910, 1.284, 1.018

Cc1cccnc1CC#N, C8H8N2

Frequencies (harmonic, cm-1): 47, 97, 137, 177, 276, 290, 358, 403, 425, 455, 515, 567, 637, 736, 784, 804, 877, 930, 950, 959, 1000, 1015, 1066, 1085, 1134, 1191, 1219, 1254, 1279, 1312, 1341, 1424, 1464, 1468, 1491, 1497, 1511, 1624, 1640, 2296, 3040, 3062, 3106, 3132, 3133, 3180, 3185, 3212
Zero-point energy: 376 kJ/mol
Entropy at 298.15 K (vibrations below 60 cm^-1 counted as 60): 390.3 J/(mol K)
Rotational constants (GHz): 2.495, 1.045, 0.825

CS/C(CC=O)=N\O, C4H7NO2S

Frequencies (harmonic, cm-1): 56, 77, 128, 136, 154, 250, 264, 306, 330, 410, 533, 563, 624, 727, 731, 799, 924, 977, 982, 1001, 1053, 1173, 1234, 1341, 1356, 1396, 1417, 1445, 1471, 1490, 1657, 1786, 2936, 3037, 3064, 3087, 3154, 3181, 3837
Zero-point energy: 294 kJ/mol
Entropy at 298.15 K (vibrations below 60 cm^-1 counted as 60): 403.1 J/(mol K)
Rotational constants (GHz): 2.615, 1.269, 1.002

Nc1ccc(/C=C(/O)CS)cc1, C9H11NOS

Frequencies (harmonic, cm-1): 36, 67, 92, 118, 177, 231, 270, 274, 304, 334, 366, 413, 429, 465, 514, 520, 556, 590, 631, 653, 717, 734, 798, 824, 833, 838, 854, 865, 905, 958, 974, 1016, 1033, 1090, 1144, 1184, 1199, 1214, 1259, 1279, 1295, 1306, 1325, 1354, 1417, 1463, 1468, 1558, 1624, 1656, 1674, 1728, 2698, 3059, 3154, 3165, 3169, 3170, 3186, 3190, 3567, 3669, 3720
Zero-point energy: 481 kJ/mol
Entropy at 298.15 K (vibrations below 60 cm^-1 counted as 60): 451.6 J/(mol K)
Rotational constants (GHz): 1.815, 0.359, 0.330